Computed bond dissociation enthalpy by substituent (gas phase, 298.15 K, ±1.8 kJ/mol)

substituent	molecule	product	bond dissociation enthalpy (kJ/mol)
H	CC(=O)C[N+](=O)[O-]	[CH3] + O=[C]C[N+](=O)[O-]	364
bromo	O=C(CBr)C[N+](=O)[O-]	O=[C]C[N+](=O)[O-] + [CH2]Br	344
aminomethyl	NCCC(=O)C[N+](=O)[O-]	[CH2]CN + O=[C]C[N+](=O)[O-]	367
ethyl	CCCC(=O)C[N+](=O)[O-]	[CH2]CC + O=[C]C[N+](=O)[O-]	362
mercapto	O=C(CS)C[N+](=O)[O-]	O=[C]C[N+](=O)[O-] + [CH2]S	327
trifluoromethyl	O=C(C[N+](=O)[O-])CC(F)(F)F	O=[C]C[N+](=O)[O-] + [CH2]C(F)(F)F	351
acetamido	CC(=O)NCC(=O)C[N+](=O)[O-]	[CH2]NC(C)=O + O=[C]C[N+](=O)[O-]	339
dimethylphosphoryl	CP(C)(=O)CC(=O)C[N+](=O)[O-]	[CH2]P(C)(C)=O + O=[C]C[N+](=O)[O-]	367
benzyl	O=C(CCc1ccccc1)C[N+](=O)[O-]	O=[C]C[N+](=O)[O-] + [CH2]Cc1ccccc1	365
hydroxy	O=C(CO)C[N+](=O)[O-]	O=[C]C[N+](=O)[O-] + [CH2]O	346
ethynyl	C#CCC(=O)C[N+](=O)[O-]	C#C[CH2] + O=[C]C[N+](=O)[O-]	306
isopropyl	CC(C)CC(=O)C[N+](=O)[O-]	[CH2]C(C)C + O=[C]C[N+](=O)[O-]	363
formyl	O=CCC(=O)C[N+](=O)[O-]	[CH2]C=O + O=[C]C[N+](=O)[O-]	322
amino	NCC(=O)C[N+](=O)[O-]	[CH2]N + O=[C]C[N+](=O)[O-]	330
fluoro	O=C(CF)C[N+](=O)[O-]	O=[C]C[N+](=O)[O-] + [CH2]F	351
hydroxymethyl	O=C(CCO)C[N+](=O)[O-]	O=[C]C[N+](=O)[O-] + [CH2]CO	368
nitroamino	O=C(CN[N+](=O)[O-])C[N+](=O)[O-]	O=[C]C[N+](=O)[O-] + [CH2]N[N+](=O)[O-]	324
cyano	N#CCC(=O)C[N+](=O)[O-]	[CH2]C#N + O=[C]C[N+](=O)[O-]	312
phenyl	O=C(Cc1ccccc1)C[N+](=O)[O-]	O=[C]C[N+](=O)[O-] + [CH2]c1ccccc1	310
nitro	O=C(C[N+](=O)[O-])C[N+](=O)[O-]	O=[C]C[N+](=O)[O-] + [CH2][N+](=O)[O-]	332
cyclopropyl	O=C(CC1CC1)C[N+](=O)[O-]	O=[C]C[N+](=O)[O-] + [CH2]C1CC1	348
carbamoyl	NC(=O)CC(=O)C[N+](=O)[O-]	[CH2]C(N)=O + O=[C]C[N+](=O)[O-]	343
dimethylamino	CN(C)CC(=O)C[N+](=O)[O-]	[CH2]N(C)C + O=[C]C[N+](=O)[O-]	327
methylsulfonyl	CS(=O)(=O)CC(=O)C[N+](=O)[O-]	[CH2]S(C)(=O)=O + O=[C]C[N+](=O)[O-]	362
methyl	CCC(=O)C[N+](=O)[O-]	[CH2]C + O=[C]C[N+](=O)[O-]	361
methylthio	CSCC(=O)C[N+](=O)[O-]	[CH2]SC + O=[C]C[N+](=O)[O-]	327
methoxy	COCC(=O)C[N+](=O)[O-]	[CH2]OC + O=[C]C[N+](=O)[O-]	342
vinyl	C=CCC(=O)C[N+](=O)[O-]	[CH2]C=C + O=[C]C[N+](=O)[O-]	296
tert-butyl	CC(C)(C)CC(=O)C[N+](=O)[O-]	[CH2]C(C)(C)C + O=[C]C[N+](=O)[O-]	360
nitrooxy	O=C(CO[N+](=O)[O-])C[N+](=O)[O-]	O=[C]C[N+](=O)[O-] + [CH2]O[N+](=O)[O-]	341
acetyl	CC(=O)CC(=O)C[N+](=O)[O-]	[CH2]C(C)=O + O=[C]C[N+](=O)[O-]	334
methoxycarbonyl	COC(=O)CC(=O)C[N+](=O)[O-]	[CH2]C(=O)OC + O=[C]C[N+](=O)[O-]	338
chloro	O=C(CCl)C[N+](=O)[O-]	O=[C]C[N+](=O)[O-] + [CH2]Cl	338
acetoxy	CC(=O)OCC(=O)C[N+](=O)[O-]	[CH2]OC(C)=O + O=[C]C[N+](=O)[O-]	352
carboxy	O=C(O)CC(=O)C[N+](=O)[O-]	[CH2]C(=O)O + O=[C]C[N+](=O)[O-]	335